## Conformers (calculated, gas phase, atoms numbered as in the SMILES, hydrogens last, ±0.4 kJ/mol)

### CN(C)[C@]1(C(=O)O)O[C@H](S)[C@H]2CCN[C@@H]21

conformer	shape	relative energy (kJ/mol)
1	C1-N2-C4-C5 -164°; N2-C4-C5-O6 -153°; C4-C5-O7-H22 -10°; O8-C9-S10-H24 71°; hydrogen bond O7-H···N2 1.95 Å	0.00
2	C1-N2-C4-C5 -53°; N2-C4-C5-O6 104°; C4-C5-O7-H22 177°; O8-C9-S10-H24 -73°	2.56
3	C1-N2-C4-C5 -66°; N2-C4-C5-O6 145°; C4-C5-O7-H22 8°; O8-C9-S10-H24 -74°; hydrogen bond O7-H···N2 2.02 Å	6.44
4	C1-N2-C4-C5 -52°; N2-C4-C5-O6 -19°; C4-C5-O7-H22 176°; O8-C9-S10-H24 71°	8.78
5	C1-N2-C4-C5 -173°; N2-C4-C5-O6 -148°; C4-C5-O7-H22 -7°; O8-C9-S10-H24 70°; hydrogen bond O7-H···N2 2.05 Å	12.89

### CN(C)[C@]1(C(=O)O)O[C@H](S)[C@@H]2CCN[C@@H]21

conformer	shape	relative energy (kJ/mol)
1	C1-N2-C4-C5 67°; N2-C4-C5-O6 85°; C4-C5-O7-H22 -6°; O8-C9-S10-H24 81°; hydrogen bond O7-H···O8 1.99 Å	0.00
2	C1-N2-C4-C5 68°; N2-C4-C5-O6 88°; C4-C5-O7-H22 175°; O8-C9-S10-H24 77°	1.64
3	C1-N2-C4-C5 -59°; N2-C4-C5-O6 88°; C4-C5-O7-H22 176°; O8-C9-S10-H24 -70°	4.57
4	C1-N2-C4-C5 -58°; N2-C4-C5-O6 -17°; C4-C5-O7-H22 176°; O8-C9-S10-H24 -68°; hydrogen bond N14-H···N2 2.14 Å	10.57
5	C1-N2-C4-C5 68°; N2-C4-C5-O6 88°; C4-C5-O7-H22 175°; O8-C9-S10-H24 74°	11.60